Calculated geometry and vibrations (gas phase, Å, at the energy minimum):

CC(=O)NCC#C[C@H]1CO1, C7H9NO2:

19
C7H9NO2
C -0.7516 2.8162 2.5538
C 0.0174 2.5752 1.2796
O 0.6262 3.4591 0.7021
N -0.0237 1.3090 0.7929
C 0.6754 0.9809 -0.4356
C 0.2871 -0.3477 -0.8979
C -0.0430 -1.4539 -1.2471
C -0.4523 -2.7666 -1.6822
C 0.5413 -3.8056 -1.9740
O -0.2191 -3.8461 -0.7701
H -0.1213 3.3780 3.2373
H -1.0818 1.8968 3.0322
H -1.6217 3.4269 2.3211
H -0.5027 0.5807 1.2885
H 0.4360 1.7319 -1.1880
H 1.7549 1.0237 -0.2819
H -1.4084 -2.8178 -2.1870
H 1.5886 -3.5679 -1.8460
H 0.2988 -4.5728 -2.6973

Frequencies (harmonic, cm-1): 7, 18, 50, 60, 110, 138, 174, 220, 302, 359, 368, 479, 498, 564, 615, 631, 740, 846, 901, 977, 995, 1005, 1022, 1061, 1094, 1132, 1158, 1166, 1197, 1256, 1271, 1285, 1381, 1409, 1421, 1480, 1494, 1511, 1525, 1542, 1745, 2322, 3050, 3059, 3090, 3119, 3140, 3156, 3160, 3220, 3669
Zero-point energy: 4.103 eV
Entropy at 298.15 K (vibrations below 60 cm^-1 counted as 60): 448.8 J/(mol K)
Rotational constants (GHz): 4.700, 0.412, 0.388

CC(=O)NCC#CCO, C6H9NO2:

18
C6H9NO2
C 1.9234 2.7008 -1.1934
C 1.8257 1.7470 -0.0303
O 2.5556 1.8208 0.9430
N 0.8691 0.7898 -0.1239
C 0.6879 -0.1579 0.9603
C -0.3921 -1.0872 0.6445
C -1.2847 -1.8445 0.3521
C -2.3921 -2.7528 0.0447
O -3.6531 -2.1062 0.0418
H 2.9362 2.6633 -1.5869
H 1.7449 3.7092 -0.8281
H 1.2177 2.4764 -1.9899
H 0.2568 0.7445 -0.9163
H 0.4699 0.3778 1.8850
H 1.6167 -0.7036 1.1288
H -2.2655 -3.1674 -0.9526
H -2.3769 -3.5839 0.7537
H -3.7394 -1.6261 0.8676

Frequencies (harmonic, cm-1): 17, 21, 42, 70, 117, 140, 201, 252, 285, 321, 355, 385, 493, 565, 619, 630, 780, 985, 993, 1004, 1004, 1061, 1061, 1129, 1177, 1227, 1260, 1268, 1361, 1382, 1410, 1426, 1481, 1492, 1508, 1511, 1542, 1745, 2315, 3035, 3053, 3060, 3084, 3112, 3146, 3149, 3672, 3844
Zero-point energy: 3.955 eV
Entropy at 298.15 K (vibrations below 60 cm^-1 counted as 60): 442.7 J/(mol K)
Rotational constants (GHz): 4.923, 0.514, 0.482

CC(=O)NCC#CF, C5H6FNO:

14
C5H6FNO
C 0.5342 -1.0062 2.2126
C -0.4559 -0.6121 1.1464
O -1.6529 -0.8142 1.2516
N 0.0644 -0.0079 0.0486
C -0.8108 0.4000 -1.0349
C -0.0322 1.0170 -2.1070
C 0.6240 1.5211 -2.9721
F 1.3091 2.0598 -3.9079
H 0.4429 -2.0746 2.3920
H 1.5623 -0.7714 1.9466
H 0.2749 -0.4895 3.1335
H 1.0513 0.1430 -0.0385
H -1.5562 1.1004 -0.6586
H -1.3551 -0.4656 -1.4122

Frequencies (harmonic, cm-1): 17, 42, 76, 126, 207, 214, 325, 339, 353, 394, 500, 609, 628, 790, 990, 1008, 1009, 1061, 1138, 1263, 1266, 1277, 1392, 1414, 1481, 1493, 1517, 1543, 1746, 2411, 3059, 3060, 3092, 3146, 3149, 3675
Zero-point energy: 2.840 eV
Entropy at 298.15 K (vibrations below 60 cm^-1 counted as 60): 401.8 J/(mol K)
Rotational constants (GHz): 7.140, 0.717, 0.657